Conformers, calculated (isolated molecules, atoms numbered as in the SMILES, hydrogens last, machine-learned potential, ±0.1 kcal/mol)

**C1C[C@@H]2CCNCO[C@@H]2C1**

| conformer | shape | relative energy (kcal/mol) |
| --- | --- | --- |
| 1 | differs in other angles | 0.00 |
| 2 | differs in other angles | 1.32 |
| 3 | differs in other angles | 2.02 |
| 4 | differs in other angles | 3.12 |
| 5 | differs in other angles | 3.26 |

**C1C[C@@H]2CCNCO[C@H]2C1**

| conformer | shape | relative energy (kcal/mol) |
| --- | --- | --- |
| 1 | differs in other angles | 0.00 |
| 2 | differs in other angles | 0.83 |
| 3 | differs in other angles | 2.55 |
| 4 | differs in other angles | 3.16 |

**CO[C@@](O)(CCC#N)c1ccc([N+](=O)[O-])cc1**

| conformer | shape | relative energy (kcal/mol) |
| --- | --- | --- |
| 1 | C1-O2-C3-O4 58°; O2-C3-O4-H21 69°; O2-C3-C5-C6 -174°; C3-C5-C6-C7 76°; O2-C3-C9-C10 138° | 0.00 |
| 2 | C1-O2-C3-O4 60°; O2-C3-O4-H21 56°; O2-C3-C5-C6 179°; C3-C5-C6-C7 176°; O2-C3-C9-C10 133° | 0.06 |
| 3 | C1-O2-C3-O4 62°; O2-C3-O4-H21 54°; O2-C3-C5-C6 -179°; C3-C5-C6-C7 -80°; O2-C3-C9-C10 -48° | 0.51 |
| 4 | C1-O2-C3-O4 -60°; O2-C3-O4-H21 -64°; O2-C3-C5-C6 56°; C3-C5-C6-C7 -177°; O2-C3-C9-C10 166° | 0.60 |
| 5 | C1-O2-C3-O4 53°; O2-C3-O4-H21 66°; O2-C3-C5-C6 57°; C3-C5-C6-C7 -178°; O2-C3-C9-C10 153° | 0.60 |

**COc1ccc(NC(=S)NOC(C)=O)cc1**

| conformer | shape | relative energy (kcal/mol) |
| --- | --- | --- |
| 1 | C1-O2-C3-C4 -179°; C5-C6-N7-C8 171°; C6-N7-C8-S9 0°; N7-C8-N10-O11 -26°; C8-N10-O11-C12 -113°; hydrogen bond N10-H···O14 2.06 Å | 0.00 |
| 2 | C1-O2-C3-C4 -180°; C5-C6-N7-C8 49°; C6-N7-C8-S9 -1°; N7-C8-N10-O11 24°; C8-N10-O11-C12 107° | 0.13 |
| 3 | C1-O2-C3-C4 -179°; C5-C6-N7-C8 -165°; C6-N7-C8-S9 9°; N7-C8-N10-O11 61°; C8-N10-O11-C12 -97°; hydrogen bond N7-H···O14 1.93 Å | 0.59 |
| 4 | C1-O2-C3-C4 179°; C5-C6-N7-C8 23°; C6-N7-C8-S9 8°; N7-C8-N10-O11 59°; C8-N10-O11-C12 -97°; hydrogen bond N7-H···O14 1.93 Å | 0.78 |
| 5 | C1-O2-C3-C4 180°; C5-C6-N7-C8 -145°; C6-N7-C8-S9 -1°; N7-C8-N10-O11 -23°; C8-N10-O11-C12 121° | 1.89 |

**CO[C@@H]1[C@@H](S(N)(=O)=O)[C@H](CCO)C[C@@H]1SC**

| conformer | shape | relative energy (kcal/mol) |
| --- | --- | --- |
| 1 | C1-O2-C3-C4 -177°; C3-C4-S5-N6 -69°; C4-S5-N6-H22 48°; C4-C9-C10-C11 69°; C9-C10-C11-O12 -72°; hydrogen bond N6-H···O2 2.25 Å; hydrogen bond O12-H···O7 1.89 Å | 0.00 |
| 2 | C1-O2-C3-C4 -84°; C3-C4-S5-N6 55°; C4-S5-N6-H22 117°; C4-C9-C10-C11 65°; C9-C10-C11-O12 60°; hydrogen bond O12-H···O8 1.99 Å | 0.76 |
| 3 | C1-O2-C3-C4 -142°; C3-C4-S5-N6 -65°; C4-S5-N6-H22 126°; C4-C9-C10-C11 74°; C9-C10-C11-O12 -69°; hydrogen bond O12-H···O7 1.91 Å | 1.56 |
| 4 | C1-O2-C3-C4 -140°; C3-C4-S5-N6 -175°; C4-S5-N6-H22 -55°; C4-C9-C10-C11 65°; C9-C10-C11-O12 55°; hydrogen bond N6-H···O12 2.03 Å | 2.51 |
| 5 | C1-O2-C3-C4 -77°; C3-C4-S5-N6 -67°; C4-S5-N6-H22 -111°; C4-C9-C10-C11 -70°; C9-C10-C11-O12 66° | 4.03 |

**CC(=O)c1ccc(-c2ccc(C#N)cc2)o1**

| conformer | shape | relative energy (kcal/mol) |
| --- | --- | --- |
| 1 | C1-C2-C4-C5 -180°; C6-C7-C8-C9 0° | 0.00 |
| 2 | C1-C2-C4-C5 0°; C6-C7-C8-C9 0° | 0.80 |